## Conformers, calculated (gas phase, atoms numbered as in the SMILES, hydrogens last, from a machine-learned potential, ±0.004 eV)

### C#CCC[C@@H](C)OC(=O)Cc1ccc(F)cc1

| conformer | shape | ΔE (eV) |
| --- | --- | --- |
| 1 | C2-C3-C4-C5 -59°; C3-C4-C5-C6 -178°; C4-C5-O7-C8 145°; C5-O7-C8-O9 8°; O7-C8-C10-C11 60° | 0.000 |
| 2 | C2-C3-C4-C5 180°; C3-C4-C5-C6 177°; C4-C5-O7-C8 151°; C5-O7-C8-O9 4°; O7-C8-C10-C11 75° | 0.030 |
| 3 | C2-C3-C4-C5 179°; C3-C4-C5-C6 178°; C4-C5-O7-C8 141°; C5-O7-C8-O9 7°; O7-C8-C10-C11 67° | 0.031 |
| 4 | C2-C3-C4-C5 -59°; C3-C4-C5-C6 -179°; C4-C5-O7-C8 158°; C5-O7-C8-O9 -2°; O7-C8-C10-C11 -82° | 0.040 |

### C[C@@H](Cc1ccc(N)cc1)OC(=O)C[SiH3]

| conformer | shape | ΔE (eV) |
| --- | --- | --- |
| 1 | C1-C2-C3-C4 -69°; C2-C3-C4-C5 104°; C6-C7-N8-H24 -27°; C1-C2-O11-C12 155°; C2-O11-C12-O13 0° | 0.000 |
| 2 | C1-C2-C3-C4 -177°; C2-C3-C4-C5 -92°; C6-C7-N8-H24 27°; C1-C2-O11-C12 84°; C2-O11-C12-O13 0° | 0.014 |
| 3 | C1-C2-C3-C4 -178°; C2-C3-C4-C5 -97°; C6-C7-N8-H24 -156°; C1-C2-O11-C12 85°; C2-O11-C12-O13 -1° | 0.014 |
| 4 | C1-C2-C3-C4 -177°; C2-C3-C4-C5 85°; C6-C7-N8-H24 156°; C1-C2-O11-C12 84°; C2-O11-C12-O13 -1° | 0.015 |
| 5 | C1-C2-C3-C4 58°; C2-C3-C4-C5 -96°; C6-C7-N8-H24 -155°; C1-C2-O11-C12 83°; C2-O11-C12-O13 2° | 0.033 |

### CC(C)(C)[C@@H]1C(=O)NC(=O)[C@@H]1c1ccc(Cl)cc1

| conformer | shape | ΔE (eV) |
| --- | --- | --- |
| 1 | C1-C2-C5-C6 176°; C9-C11-C12-C13 127° | 0.000 |
| 2 | C1-C2-C5-C6 -61°; C9-C11-C12-C13 155° | 0.027 |

### COc1ccc([C@@H]2COC(=O)[C@@H]2[N+](=O)[O-])cc1

| conformer | shape | ΔE (eV) |
| --- | --- | --- |
| 1 | C1-O2-C3-C4 -178°; C5-C6-C7-C8 -137°; C10-C12-N13-O14 -41° | 0.000 |
| 2 | C1-O2-C3-C4 -1°; C5-C6-C7-C8 164°; C10-C12-N13-O14 -52° | 0.047 |
| 3 | C1-O2-C3-C4 179°; C5-C6-C7-C8 32°; C10-C12-N13-O14 153° | 0.102 |
| 4 | C1-O2-C3-C4 1°; C5-C6-C7-C8 31°; C10-C12-N13-O14 -31° | 0.102 |